## Calculated bond lengths and angles (isolated molecules, atoms numbered as in the SMILES, hydrogens last)

### C=CC[C@@H](C#N)[S@](C)=O

bond,length (Å)
C1=C2,1.332
C2-C3,1.498
C3-C4,1.534
C4-C5,1.456
C5#N6,1.157
C4-S7,1.849
S7-C8,1.795
S7=O9,1.479

angle,value (degrees)
C1-C2-C3,123.2
C2-C3-C4,112.9
C3-C4-C5,113.4
C3-C4-S7,108.2
C5-C4-S7,109.2
C4-C5-N6,177.7
C4-S7-C8,95.7
C4-S7-O9,104.3
C8-S7-O9,107.0

### C=CC[C@@H](C#N)c1ccc(OC)cc1

bond,length (Å)
C1=C2,1.332
C2-C3,1.496
C3-C4,1.546
C4-C5,1.467
C5#N6,1.157
C4-C7,1.513
C7:C8,1.398
C8:C9,1.382
C9:C10,1.397
C10-O11,1.358
O11-C12,1.415
C10:C13,1.391
C13:C14,1.395
C14:C7,1.387

angle,value (degrees)
C1-C2-C3,123.7
C2-C3-C4,112.8
C3-C4-C5,109.7
C3-C4-C7,111.4
C5-C4-C7,111.6
C4-C5-N6,177.9
C4-C7-C8,119.0
C4-C7-C14,122.4
C8-C7-C14,118.6
C7-C8-C9,121.0
C8-C9-C10,120.0
C9-C10-O11,115.7
C9-C10-C13,119.7
O11-C10-C13,124.5

### C=CC[C@@H](C#N)c1ccncc1

bond,length (Å)
C1=C2,1.332
C2-C3,1.496
C3-C4,1.546
C4-C5,1.466
C5#N6,1.156
C4-C7,1.512
C7:C8,1.391
C8:C9,1.388
C9:N10,1.335
N10:C11,1.334
C11:C12,1.391
C12:C7,1.389

angle,value (degrees)
C1-C2-C3,123.6
C2-C3-C4,112.5
C3-C4-C5,110.0
C3-C4-C7,110.8
C5-C4-C7,111.6
C4-C5-N6,178.1
C4-C7-C8,119.5
C4-C7-C12,122.7
C8-C7-C12,117.8
C7-C8-C9,119.0
C8-C9-N10,123.8
C9-N10-C11,116.7
N10-C11-C12,124.0
C11-C12-C7,118.8

### C=CCCC(C#N)C#N

bond,length (Å)
C1=C2,1.333
C2-C3,1.497
C3-C4,1.528
C4-C5,1.541
C5-C6,1.469
C6#N7,1.155
C5-C8,1.467
C8#N9,1.155

angle,value (degrees)
C1-C2-C3,124.0
C2-C3-C4,112.2
C3-C4-C5,111.8
C4-C5-C6,111.0
C4-C5-C8,110.9
C6-C5-C8,110.7
C5-C6-N7,177.0
C5-C8-N9,177.5

### C=CCC[C@@H](C#N)C(C)(C)C

bond,length (Å)
C1=C2,1.332
C2-C3,1.497
C3-C4,1.531
C4-C5,1.534
C5-C6,1.469
C6#N7,1.157
C5-C8,1.552
C8-C9,1.526
C8-C10,1.528
C8-C11,1.528

angle,value (degrees)
C1-C2-C3,124.5
C2-C3-C4,112.3
C3-C4-C5,112.7
C4-C5-C6,108.7
C4-C5-C8,115.7
C6-C5-C8,110.4
C5-C6-N7,178.6
C5-C8-C9,111.3
C5-C8-C10,109.1
C5-C8-C11,108.5
C9-C8-C10,109.9
C9-C8-C11,109.4
C10-C8-C11,108.6

### C=CCC[C@@H](C#N)C1CC1

bond,length (Å)
C1=C2,1.332
C2-C3,1.497
C3-C4,1.529
C4-C5,1.534
C5-C6,1.467
C6#N7,1.157
C5-C8,1.516
C8-C9,1.499
C9-C10,1.506
C10-C8,1.500

angle,value (degrees)
C1-C2-C3,124.4
C2-C3-C4,112.4
C3-C4-C5,113.5
C4-C5-C6,109.9
C4-C5-C8,111.4
C6-C5-C8,111.3
C5-C6-N7,178.8
C5-C8-C9,122.0
C5-C8-C10,120.9
C9-C8-C10,60.3
C8-C9-C10,59.9
C9-C10-C8,59.8